# Calculated conformers (gas phase, atoms numbered as in the SMILES, hydrogens last, ±0.004 eV)

## C#CCN(C)/C=C/c1ccc(N)cc1

conformer: shape | ΔE (eV)
1: C2-C3-N4-C5 64°; C3-N4-C6-C7 146°; C6-C7-C8-C9 159°; C10-C11-N12-H25 156° | 0.000
2: C2-C3-N4-C5 65°; C3-N4-C6-C7 145°; C6-C7-C8-C9 156°; C10-C11-N12-H25 27° | 0.000
3: C2-C3-N4-C5 -65°; C3-N4-C6-C7 -147°; C6-C7-C8-C9 16°; C10-C11-N12-H25 -157° | 0.001
4: C2-C3-N4-C5 68°; C3-N4-C6-C7 -5°; C6-C7-C8-C9 -157°; C10-C11-N12-H25 -156° | 0.012

## C#CCN(C)/C=C/c1ccc(OC)cc1

1: C2-C3-N4-C5 -64°; C3-N4-C6-C7 -146°; C6-C7-C8-C9 22°; C10-C11-O12-C13 179° | 0.000
2: C2-C3-N4-C5 -65°; C3-N4-C6-C7 -146°; C6-C7-C8-C9 21°; C10-C11-O12-C13 -2° | 0.004
3: C2-C3-N4-C5 -65°; C3-N4-C6-C7 -147°; C6-C7-C8-C9 -19°; C10-C11-O12-C13 0° | 0.018

## C#CCN(C)/C=C/c1ccc([N+](=O)[O-])cc1

1: C2-C3-N4-C5 -66°; C3-N4-C6-C7 -149°; C6-C7-C8-C9 19°; C10-C11-N12-O13 180° | 0.000
2: C2-C3-N4-C5 66°; C3-N4-C6-C7 150°; C6-C7-C8-C9 -13°; C10-C11-N12-O13 1° | 0.000
3: C2-C3-N4-C5 71°; C3-N4-C6-C7 -5°; C6-C7-C8-C9 -161°; C10-C11-N12-O13 -1° | 0.009

## C=C(C)/C=C\N(C)CBr

1: C1-C2-C4-C5 -52°; C4-C5-N6-C7 -13°; C5-N6-C8-Br9 -82° | 0.000
2: C1-C2-C4-C5 164°; C4-C5-N6-C7 -74°; C5-N6-C8-Br9 69° | 0.007
3: C1-C2-C4-C5 164°; C4-C5-N6-C7 152°; C5-N6-C8-Br9 -72° | 0.012

## C=C(C)/C=C/N(C)CC(F)(F)F

1: C1-C2-C4-C5 -179°; C4-C5-N6-C7 6°; C5-N6-C8-C9 -78°; N6-C8-C9-F10 60° | 0.000
2: C1-C2-C4-C5 179°; C4-C5-N6-C7 -162°; C5-N6-C8-C9 -89°; N6-C8-C9-F10 179° | 0.072
3: C1-C2-C4-C5 -179°; C4-C5-N6-C7 169°; C5-N6-C8-C9 -104°; N6-C8-C9-F10 -60° | 0.075
4: C1-C2-C4-C5 -34°; C4-C5-N6-C7 3°; C5-N6-C8-C9 -81°; N6-C8-C9-F10 -61° | 0.106

## C=C(C)/C=C\N(C)CC(F)(F)F

1: C1-C2-C4-C5 -45°; C4-C5-N6-C7 -17°; C5-N6-C8-C9 -90°; N6-C8-C9-F10 61° | 0.000
2: C1-C2-C4-C5 -45°; C4-C5-N6-C7 179°; C5-N6-C8-C9 -74°; N6-C8-C9-F10 62° | 0.044
3: C1-C2-C4-C5 -44°; C4-C5-N6-C7 -24°; C5-N6-C8-C9 82°; N6-C8-C9-F10 -62° | 0.055
4: C1-C2-C4-C5 164°; C4-C5-N6-C7 -72°; C5-N6-C8-C9 -83°; N6-C8-C9-F10 -61° | 0.073